Calculated geometry (gas phase, Å, at the energy minimum):

**COC(=O)[C@@H]1C(=O)NC(=O)[C@H]1c1ccco1, C10H9NO5**

Rotational constants (GHz): 0.748, 0.421, 0.319

25
COC(=O)[C@@H]1C(=O)NC(=O)[C@H]1c1ccco1
C -0.042 -3.864 1.012
O -0.574 -2.642 0.479
C 0.340 -1.806 -0.005
O 1.530 -1.993 0.029
C -0.305 -0.592 -0.630
C -0.537 -0.832 -2.123
O -1.022 -1.803 -2.639
N -0.099 0.299 -2.782
C 0.495 1.255 -1.974
O 0.897 2.324 -2.343
C 0.567 0.666 -0.564
C 0.187 1.637 0.486
C 0.859 2.215 1.510
C -0.077 3.080 2.165
C -1.241 2.955 1.486
O -1.103 2.076 0.455
H 0.637 -3.649 1.832
H 0.489 -4.406 0.235
H -0.901 -4.426 1.356
H -1.284 -0.427 -0.182
H -0.195 0.413 -3.778
H 1.606 0.369 -0.407
H 1.891 2.050 1.761
H 0.096 3.706 3.022
H -2.214 3.396 1.598

**CNc1ccc(S(C)(=O)=O)s1, C6H9NO2S2**

Rotational constants (GHz): 2.365, 0.464, 0.426

20
CNc1ccc(S(C)(=O)=O)s1
C 2.347 2.220 1.902
N 2.301 1.288 0.793
C 1.123 0.610 0.581
C -0.116 0.873 1.121
C -1.110 -0.009 0.630
C -0.617 -0.924 -0.256
S -1.522 -2.156 -1.075
C -1.905 -1.440 -2.645
O -2.754 -2.326 -0.366
O -0.645 -3.263 -1.315
S 1.078 -0.724 -0.520
H 1.668 3.049 1.710
H 3.354 2.618 1.981
H 2.069 1.755 2.853
H 3.130 0.729 0.679
H -0.300 1.650 1.844
H -2.148 0.001 0.925
H -0.978 -1.202 -3.159
H -2.462 -2.197 -3.193
H -2.512 -0.553 -2.490

**CSC/C=C/c1ccco1, C8H10OS**

Rotational constants (GHz): 3.307, 0.448, 0.443

20
CSC/C=C/c1ccco1
C -2.574 1.364 -1.438
S -1.844 2.876 -0.793
C -0.092 2.406 -0.853
C 0.227 1.278 0.064
C 0.628 0.074 -0.365
C 0.939 -1.046 0.492
C 1.413 -2.295 0.221
C 1.546 -2.961 1.478
C 1.141 -2.070 2.415
O 0.768 -0.898 1.836
H -2.228 1.170 -2.451
H -2.342 0.515 -0.799
H -3.650 1.517 -1.454
H 0.182 2.170 -1.882
H 0.441 3.311 -0.558
H 0.094 1.453 1.124
H 0.756 -0.109 -1.426
H 1.642 -2.682 -0.756
H 1.894 -3.962 1.660
H 1.060 -2.110 3.485

**CSC/C=C\c1ccco1, C8H10OS**

Rotational constants (GHz): 2.438, 0.656, 0.588

20
CSC/C=C\c1ccco1
C 0.305 2.291 -1.123
S -1.478 2.532 -1.083
C -1.961 1.016 -0.203
C -1.665 -0.196 -1.018
C -0.701 -1.110 -0.819
C 0.283 -1.203 0.236
C 1.250 -2.142 0.446
C 1.948 -1.757 1.631
C 1.358 -0.613 2.054
O 0.344 -0.258 1.220
H 0.713 2.255 -0.116
H 0.559 1.376 -1.656
H 0.725 3.142 -1.653
H -1.480 0.998 0.768
H -3.036 1.120 -0.059
H -2.280 -0.316 -1.902
H -0.618 -1.916 -1.538
H 1.433 -3.002 -0.174
H 2.772 -2.260 2.103
H 1.528 0.041 2.888

**CSCO/C=C/OC(F)(F)F, C5H7F3O2S**

Rotational constants (GHz): 1.901, 0.428, 0.396

18
CSCO/C=C/OC(F)(F)F
C 0.166 -0.469 -3.060
S 1.270 -0.171 -1.667
C 0.614 1.418 -1.145
O -0.714 1.385 -0.654
C -0.909 0.863 0.578
C 0.004 0.330 1.387
O -0.420 -0.030 2.670
C -0.256 -1.333 2.969
F 1.018 -1.720 2.861
F -0.645 -1.515 4.216
F -0.973 -2.132 2.180
H 0.298 0.293 -3.825
H -0.867 -0.493 -2.725
H 0.432 -1.439 -3.470
H 0.581 2.093 -1.995
H 1.293 1.812 -0.387
H -1.940 0.937 0.891
H 1.048 0.171 1.177